Effects of one substituent (computed, gas phase, 298.15 K, machine-learned potential, ±1.9 kJ/mol)

Bond dissociation enthalpy:

substituent	molecule	product	bond dissociation enthalpy (kJ/mol)
2-thienyl	O=[N+]([O-])CC(Br)c1cccs1	O=[N+]([O-])C[CH]c1cccs1 + [Br]	227.5
cyano	N#CC(Br)C[N+](=O)[O-]	N#C[CH]C[N+](=O)[O-] + [Br]	241.4
trifluoromethoxy	O=[N+]([O-])CC(Br)OC(F)(F)F	O=[N+]([O-])C[CH]OC(F)(F)F + [Br]	274.5
hydroxy	O=[N+]([O-])CC(O)Br	O=[N+]([O-])C[CH]O + [Br]	275.2
acetoxy	CC(=O)OC(Br)C[N+](=O)[O-]	CC(=O)O[CH]C[N+](=O)[O-] + [Br]	278.8
fluoro	O=[N+]([O-])CC(F)Br	O=[N+]([O-])C[CH]F + [Br]	285.1
H	O=[N+]([O-])CCBr	[CH2]C[N+](=O)[O-] + [Br]	291.8

substituent	molecule	product	bond dissociation enthalpy (kJ/mol)
trimethylsilyl	C[Si](C)(C)C1CCC=C1C1CCC1	C[Si](C)(C)C1[CH]CC=C1C1CCC1 + [H]	394.1
methylthio	CSC1CCC=C1C1CCC1	CSC1[CH]CC=C1C1CCC1 + [H]	400.6
H	C1=C(C2CCC2)CCC1	[CH]1CC=C(C2CCC2)C1 + [H]	404.8
4-methylphenyl	Cc1ccc(C2CCC=C2C2CCC2)cc1	Cc1ccc(C2[CH]CC=C2C2CCC2)cc1 + [H]	406.2
hydroxy	OC1CCC=C1C1CCC1	OC1[CH]CC=C1C1CCC1 + [H]	406.7
carboxymethyl	O=C(O)CC1CCC=C1C1CCC1	O=C(O)CC1[CH]CC=C1C1CCC1 + [H]	407.9

Deprotonation enthalpy:

substituent	molecule	product	deprotonation enthalpy (kJ/mol)
carbamoyl	CC(=O)CNCC(N)=O	CC(=O)[CH-]NCC(N)=O	1450.2
acetamido	CC(=O)CNCNC(C)=O	CC(=O)[CH-]NCNC(C)=O	1462.2
hydroxy	CC(=O)CNCO	CC(=O)[CH-]NCO	1472.7
cyano	CC(=O)CNCC#N	CC(=O)[CH-]NCC#N	1478.8
formyl	CC(=O)CNCC=O	CC(=O)[CH-]NCC=O	1484.1
methylthio	CSCNCC(C)=O	CSCN[CH-]C(C)=O	1500.3
acetoxy	CC(=O)CNCOC(C)=O	CC(=O)[CH-]NCOC(C)=O	1503.6
benzyl	CC(=O)CNCCc1ccccc1	CC(=O)[CH-]NCCc1ccccc1	1505.6
phenyl	CC(=O)CNCc1ccccc1	CC(=O)[CH-]NCc1ccccc1	1509.1
fluoro	CC(=O)CNCF	CC(=O)[CH-]NCF	1513.1
ethyl	CCCNCC(C)=O	CCCN[CH-]C(C)=O	1519.2
H	CNCC(C)=O	CN[CH-]C(C)=O	1524.6